Electron affinities of radicals, calculated (gas phase, 298.15 K, from a machine-learned potential, ±0.6 kcal/mol)

radical	anion	electron affinity (kcal/mol)
COC(=O)[CH]NC(=O)OCN(C)C	COC(=O)[CH-]NC(=O)OCN(C)C	39.8
COC(=O)C[N]C(=O)OCN(C)C	COC(=O)C[N-]C(=O)OCN(C)C	68.1
N#C[N]c1nnno1	N#C[N-]c1nnno1	102.3